**Calculated reaction enthalpies from bond strengths (isolated molecules, 298.15 K, bond dissociation enthalpies in kJ/mol, ±2 kJ/mol)**

C=CC(=O)OCSC + ammonia (N) -> methylamine (CN) + C=CC(=O)OCS; broken C-S in C=CC(=O)OCSC 305.6, N-H in ammonia (N) 448.6; formed C-N in methylamine (CN) 352.4, S-H in C=CC(=O)OCS 367.8; ΔH 754.2 - 720.2 = 34.0 kJ/mol